Spider of single atoms of C, C39, computed

Start (Å):
C 1.69 0.02 -0.03
C 0.98 1.38 0.01
C -0.23 1.55 -0.03
C -1.39 0.64 0.01
C -1.33 -0.71 0.03
C -0.34 -1.48 0.06
C 0.91 -1.27 -0.07
C 2.82 1.05 0.76
C 4.07 1.76 1.15
C 4.99 2.17 0.24
C 5.84 2.45 -1.08
C 1.20 2.83 0.70
C 1.75 4.07 1.39
C 2.07 4.95 -0.04
C 2.51 5.98 -0.99
C -1.20 2.93 0.82
C -1.74 4.03 1.29
C -2.01 4.95 -0.01
C -2.45 5.99 -1.11
C -2.83 1.22 0.76
C -4.12 1.62 1.21
C -4.99 2.04 0.19
C -5.91 2.29 -1.08
C -2.83 -1.25 0.72
C -4.08 -1.69 1.34
C -4.98 -2.13 0.21
C -6.00 -2.45 -1.12
C -1.12 -2.75 0.71
C -1.59 -3.96 1.29
C -2.05 -4.98 0.12
C -2.38 -6.01 -1.00
C 1.33 -2.80 0.77
C 1.66 -4.10 1.30
C 2.12 -5.03 0.10
C 2.51 -5.84 -0.99
C 2.85 -1.21 0.71
C 4.10 -1.63 1.29
C 5.09 -2.03 0.18
C 5.93 -2.44 -1.07

Relaxed: C39
Energy released: 1568 kcal/mol, ±2%

* * *

Stick-man of single atoms of F and Li, Li9F9

Start (Å):
Li (0.87, 1.64, -0.01); Li (-0.92, 1.58, 0.04); Li (-1.76, 0.02, -0.07); Li (-0.87, -1.62, 0.06); Li (0.93, -1.50, 0.11); F (-0.14, -3.54, -0.10); F (0.03, -5.35, -0.08); F (-0.03, -7.21, -0.05); Li (-4.07, -1.80, -0.06); Li (-2.62, -2.41, 0.01); Li (2.44, -2.91, 0.01); Li (4.23, -2.68, -0.09); F (-3.01, -12.01, 0.05); F (-2.09, -10.53, -0.02); F (-1.39, -9.24, 0.02); F (1.19, -9.30, -0.00); F (2.02, -10.60, 0.04); F (2.99, -11.88, 0.09)

Relaxed: Li9F9
Energy released: 1199 kcal/mol, ±2%

* * *

Tree of single atoms of Al and O, Al8O4

Start (Å):
Al 0.04 -0.05 -0.02
Al -0.06 1.53 -0.02
Al -0.08 3.30 -0.10
Al 0.01 5.02 0.02
Al -0.09 6.52 -0.01
Al 0.10 8.22 0.02
O -3.60 3.50 0.06
O -1.77 2.87 0.01
O 1.87 2.99 -0.06
O 3.60 3.52 -0.08
Al -2.41 6.41 -0.06
Al 2.38 6.44 -0.02

Relaxed: Al8O4
Energy released: 57.6 eV, ±2%

Relaxed positions (Å):
Al (0.72, -1.93, -0.84); Al (1.54, 0.90, 0.80); Al (0.73, 4.03, -0.05); Al (-1.13, 5.83, 0.07); Al (-0.57, 8.06, -1.50); Al (0.18, 8.45, 0.85); O (-2.74, 5.72, 0.56); O (1.05, 2.41, 0.26); O (1.97, 5.10, -0.60); O (1.14, -0.51, -0.03); Al (-4.36, 5.52, 1.02); Al (1.45, 6.69, -0.79)

Heated to 2200 K, 1.5 ps at each temperature: Al4O2 and 2 Al2O

* * *

Tree of single atoms of C and N, C8N4

Start (Å):
C 0.12 -0.03 0.02
C 0.02 1.45 -0.05
C 0.07 2.89 -0.02
C -0.06 4.29 0.01
C 0.04 5.96 -0.06
C -0.07 7.40 0.03
N -3.25 3.16 -0.03
N -1.55 2.61 -0.05
N 1.61 2.69 -0.13
N 3.15 3.14 -0.05
C -2.17 5.77 0.09
C 2.05 5.76 0.05

Relaxed: C8 and 2 N2 (nitrogen)
Energy released: 700 kcal/mol, ±2%

Relaxed positions (Å):
C 0.01 0.02 0.06
C 0.08 1.30 0.04
C 0.15 2.60 0.02
C 0.25 3.86 0.01
C 0.32 5.16 -0.01
C -0.58 6.41 -0.03
N -4.25 3.36 0.03
N -3.15 3.42 0.01
N 3.63 3.30 -0.12
N 4.53 2.66 -0.12
C -1.89 6.53 -0.03
C 0.84 6.46 -0.04